## Computed heats of reaction (isolated molecules, 298.15 K, from a machine-learned potential, ±0.6 kcal/mol)

| reaction | reaction enthalpy (kcal/mol) |
| --- | --- |
| C=CCNC=CC(=O)O → C=CCNC=C + O=C=O | 3.8 |
| C=CCNC=CC(=O)O + C → C=C + CCNC=CC(=O)O | 4.8 |
| C=CCNC=CC(=O)O + C=CC=C → C=CCNC1CC=CCC1C(=O)O | -27.6 |
| C=CCNC=CC(=O)O + ClCl → C=CC(Cl)NC=CC(=O)O + Cl | -30.5 |
| C=CCNC=CC(=O)O + BrBr → O=C(O)C=CNCC(Br)CBr | -29.3 |
| C=CCNC=CC(=O)O + Cl → C=CCNC(Cl)CC(=O)O | -6.0 |
| C=CCNC=CC(=O)O + C → C=CCNC=CC + O=CO | 19.6 |
| C=CCNC=CC(=O)O + [H][H] → CCCNC=CC(=O)O | -30.5 |